## Bonds broken and formed (computed, gas phase, 298.15 K, bond dissociation enthalpies in kcal/mol, from a machine-learned potential, ±0.6 kcal/mol)

CC(C)(C)c1ccc(-c2ccc(N)cc2)o1 + C (methane) -> Cc1ccc(N)cc1 + CC(C)(C)c1ccco1 (2-tert-butylfuran); broken C-C in CC(C)(C)c1ccc(-c2ccc(N)cc2)o1 128.7, C-H in C (methane) 104.7; formed C-C in Cc1ccc(N)cc1 103.5, C-H in CC(C)(C)c1ccco1 (2-tert-butylfuran) 119.5; ΔH 233.4 - 223.0 = 10.4 kcal/mol